Reaction enthalpies from bond strengths (calculated, isolated molecules, 298.15 K, bond dissociation enthalpies in kcal/mol, ±0.5 kcal/mol)

CC(=O)C(O)Oc1ccccc1 + ammonia, N -> hydroxylamine, NO + CC(=O)COc1ccccc1: ΔH 46.6 kcal/mol
  broken: O-C in CC(=O)C(O)Oc1ccccc1 89.4, N-H in ammonia, N 107.2
  formed: O-N in hydroxylamine, NO 63.6, C-H in CC(=O)COc1ccccc1 86.4

CC(=O)C(O)[N+](=O)[O-] + methane, C -> acetone, CC(C)=O + O=[N+]([O-])CO: ΔH 3.2 kcal/mol
  broken: C-C in CC(=O)C(O)[N+](=O)[O-] 69.7, C-H in methane, C 104.7
  formed: C-C in acetone, CC(C)=O 84.2, C-H in O=[N+]([O-])CO 87.0

CC(=O)C(O)[Si](C)(C)C + water, O -> hydrogen peroxide, OO + CC(=O)C[Si](C)(C)C: ΔH 60.8 kcal/mol
  broken: O-C in CC(=O)C(O)[Si](C)(C)C 87.1, O-H in water, O 118.6
  formed: O-O in hydrogen peroxide, OO 50.1, C-H in CC(=O)C[Si](C)(C)C 94.8

CC(=O)C(O)c1ccc(C#N)cc1 + hydrogen chloride, Cl -> acetyl chloride, CC(=O)Cl + N#Cc1ccc(CO)cc1: ΔH 5.7 kcal/mol
  broken: C-C in CC(=O)C(O)c1ccc(C#N)cc1 68.1, Cl-H in hydrogen chloride, Cl 103.0
  formed: C-Cl in acetyl chloride, CC(=O)Cl 84.2, C-H in N#Cc1ccc(CO)cc1 81.2